**Heats of reaction, calculated (gas phase, 298.15 K, from a machine-learned potential, ±0.6 kcal/mol)**

reaction: type; reaction enthalpy (kcal/mol); ΔG (kcal/mol)
C#CC(C)C1CNC(NC(C)=O)C1 + C ⇌ C#CC(C)C1CNC(NC=O)C1 + CC: exchange of groups with methane; 10.2; 9.1
C#CC(C)C1CNC(NC(C)=O)C1 + [H][H] ⇌ C=CC(C)C1CNC(NC(C)=O)C1: hydrogenation of the C#C bond to C=C; -38.8; -30.8
C=CCCCC(C)=O + Br ⇌ CC(=O)CCCCCBr: addition of hydrogen bromide to the C=C bond; -16.9; -6.3
C=CCCCC(C)=O + C ⇌ C=CCCCC + CC=O: exchange of groups with methane; 10.4; 8.1